## Computed tautomers (gas phase, 298.15 K, machine-learned potential, ±1.4 kJ/mol)

| tautomer A | tautomer B | ΔH (A to B) (kJ/mol) | ΔG (A to B) (kJ/mol) |
| --- | --- | --- | --- |
| ON=Cn1cc(F)nn1 | O=NCn1cc(F)nn1 | 74.0 | 69.8 |
| CNC(=O)C(C)S | CN=C(O)C(C)S | 58.4 | 60.1 |
| CNC(=O)C(C)S | CNC(O)=C(C)S | 96.9 | 96.2 |
| CNC(=O)C(C)S | C=C(S)C(O)NC | 119.0 | 123.5 |
| CNC(=O)C(C)S | CNC(O)C(C)=S | 105.0 | 108.2 |
| NC1CCC(C=NO)C1 | NC1CCC(CN=O)C1 | 68.1 | 65.9 |